**Computed heats of reaction (isolated molecules, 298.15 K, ±0.4 to 0.9 kcal/mol)**

reaction	reaction enthalpy (kcal/mol)	ΔG (kcal/mol)
FC=C=CCF + hydrogen chloride, Cl → FC=CC(Cl)CF	-30.2	-19.0
FC=C=CCF + hydrogen bromide, Br → FCC=C(Br)CF	-30.7	-19.7
FC=C=COc1ccccc1 + nitric acid, O[N+](=O)[O-] → O=[N+]([O-])c1cccc(OC=C=CF)c1 + water, O	-29.6	-28.0
FC=C=COc1ccccc1 + hydrogen bromide, Br → FC=CC(Br)Oc1ccccc1	-32.7	-21.2
FC=C=CS + bromine, BrBr → FC(Br)C(Br)=CS	-42.6	-30.2
FC=C=CS + hydrogen bromide, Br → FC=CC(S)Br	-29.3	-17.9
FC=C=Cc1ccncc1 + 1,3-butadiene, C=CC=C → FC1CC=CCC1=Cc1ccncc1	-57.4	-42.0
FC=C=Cc1ccncc1 + 1,3-butadiene, C=CC=C → FC=C1CC=CCC1c1ccncc1	-53.5	-38.0
FCC=C=Cc1ccc(F)cc1 + water, O → OC(C=CCF)c1ccc(F)cc1	-17.5	-6.0
FCC=C=Cc1ccc(F)cc1 + chlorine, ClCl → Fc1ccc(C=C=CC(F)Cl)cc1 + hydrogen chloride, Cl	-30.6	-29.7
FCC=C=Cc1ccccc1 + hydrogen chloride, Cl → FCC=C(Cl)Cc1ccccc1	-23.8	-13.0
FCC=C=Cc1ccccc1 + hydrogen, [H][H] → FCCC=Cc1ccccc1	-40.3	-31.4
N#CC=C=CC(F)F + hydrogen bromide, Br → N#CC=CC(Br)C(F)F	-29.2	-17.8
N#CC=C=CC(F)F + hydrogen, [H][H] → N#CCC=CC(F)F	-42.5	-33.4
N#CC=C=CC1CCC1 + methane, C → hydrogen cyanide, C#N + CC=C=CC1CCC1	8.4	7.8
N#CC=C=CC1CCC1 + hydrogen chloride, Cl → N#CC(Cl)C=CC1CCC1	-18.0	-7.2
N#CC=C=Cc1ccc(N)cc1 + nitric acid, O[N+](=O)[O-] → N#CC=C=Cc1ccc(N)c([N+](=O)[O-])c1 + water, O	-31.7	-30.1
N#CC=C=Cc1ccc(N)cc1 + water, O → NC(=O)C=C=Cc1ccc(N)cc1	-20.4	-9.4
N#CCC=C=CC1CCC1 + hydrogen, [H][H] → CCC(C)C=C=CCC#N	-35.4	-28.0
N#CCC=C=CC1CCC1 + water, O → N#CCC(O)C=CC1CCC1	-22.9	-11.4
N#Cc1ccc(C=C=CCF)cc1 + 1,3-butadiene, C=CC=C → N#Cc1ccc(C2CC=CCC2=CCF)cc1	-47.6	-32.2
N#Cc1ccc(C=C=CCF)cc1 + water, O → NC(=O)c1ccc(C=C=CCF)cc1	-17.6	-6.1
N#Cc1ccc(C=C=CF)cc1 + water, O → NC(=O)c1ccc(C=C=CF)cc1	-17.8	-6.3
N#Cc1ccc(C=C=CF)cc1 + 1,3-butadiene, C=CC=C → N#Cc1ccc(C=C2CC=CCC2F)cc1	-57.4	-41.8